**Computed electron affinities of radicals (isolated molecules, 298.15 K, ±2 kJ/mol)**

| radical | anion | electron affinity (kJ/mol) |
| --- | --- | --- |
| COC(=O)[CH]C(=O)SCS(C)(=O)=O | COC(=O)[CH-]C(=O)SCS(C)(=O)=O | 348 |
| COC(=O)CC(=O)S[CH]S(C)(=O)=O | COC(=O)CC(=O)S[CH-]S(C)(=O)=O | 257 |
| [CH2]S(=O)(=O)CSC(=O)CC(=O)OC | [CH2-]S(=O)(=O)CSC(=O)CC(=O)OC | 247 |
| CC(=O)c1ccncc1[S] | CC(=O)c1ccncc1[S-] | 289 |
| [CH2]C(=O)NC1COC1=O | [CH2-]C(=O)NC1COC1=O | 204 |
| CC(=O)[N]C1COC1=O | CC(=O)[N-]C1COC1=O | 319 |
| CC(=O)N[C]1COC1=O | CC(=O)N[C-]1COC1=O | 198 |
| CS[CH]S(N)(=O)=O | CS[CH-]S(N)(=O)=O | 214 |
| CSCS([NH])(=O)=O | CSCS([NH-])(=O)=O | 337 |
| O=C(OC[S])c1cccc(C(F)(F)F)c1 | O=C(OC[S-])c1cccc(C(F)(F)F)c1 | 259 |
| CC[C](C)C(=O)OC | CC[C-](C)C(=O)OC | 131 |
| COC(=O)[CH]OC(=O)c1cccc(C(N)=O)c1 | COC(=O)[CH-]OC(=O)c1cccc(C(N)=O)c1 | 206 |
| COC(=O)COC(=O)c1cccc(C([NH])=O)c1 | COC(=O)COC(=O)c1cccc(C([NH-])=O)c1 | 318 |
| [CH2]S(=O)(=O)COS(=O)(=O)O | [CH2-]S(=O)(=O)COS(=O)(=O)O | 335 |
| CS(=O)(=O)[CH]OS(=O)(=O)O | CS(=O)(=O)[CH-]OS(=O)(=O)O | 296 |
| CS(=O)(=O)COS([O])(=O)=O | CS(=O)(=O)COS(=O)(=O)[O-] | 535 |
| [NH]C(=O)CN=CCCl | [NH-]C(=O)CN=CCCl | 315 |
| [CH2]C(=O)OCSCCO | [CH2-]C(=O)OCSCCO | 223 |
| CC(=O)OCSCC[O] | CC(=O)OCSCC[O-] | 236 |